Conformers, calculated (gas phase, atoms numbered as in the SMILES, hydrogens last, ±0.1 kcal/mol)

Cc1cscc1N(C)C:

conformer	shape	energy above the lowest (kcal/mol)
1	C5-C6-N7-C8 115°	0.00
2	C5-C6-N7-C8 -125°	3.95

CC[Si@](C)(CO)[C@]1(SC)CCCO1:

conformer	shape	energy above the lowest (kcal/mol)
1	C1-C2-Si3-C4 -61°; C2-Si3-C5-O6 172°; Si3-C5-O6-H24 59°; C2-Si3-C7-S8 165°; Si3-C7-S8-C9 72°	0.00
2	C1-C2-Si3-C4 174°; C2-Si3-C5-O6 169°; Si3-C5-O6-H24 179°; C2-Si3-C7-S8 -56°; Si3-C7-S8-C9 84°	1.08
3	C1-C2-Si3-C4 55°; C2-Si3-C5-O6 -79°; Si3-C5-O6-H24 -59°; C2-Si3-C7-S8 16°; Si3-C7-S8-C9 72°; hydrogen bond O6-H···O13 2.04 Å	1.31
4	C1-C2-Si3-C4 -63°; C2-Si3-C5-O6 178°; Si3-C5-O6-H24 47°; C2-Si3-C7-S8 52°; Si3-C7-S8-C9 174°; hydrogen bond O6-H···O13 2.01 Å	1.36
5	C1-C2-Si3-C4 64°; C2-Si3-C5-O6 -47°; Si3-C5-O6-H24 -61°; C2-Si3-C7-S8 63°; Si3-C7-S8-C9 170°	2.32

C1CCO[C@H]2NCO[C@H]2CC1:

conformer	shape	energy above the lowest (kcal/mol)
1	differs in other angles	0.00
2	differs in other angles	2.43
3	differs in other angles	4.01
4	differs in other angles	4.73

C1CCO[C@H]2NCO[C@@H]2CC1:

conformer	shape	energy above the lowest (kcal/mol)
1	differs in other angles	0.00
2	differs in other angles	1.68
3	differs in other angles	1.75
4	differs in other angles	2.44
5	differs in other angles	6.03